Bond dissociation enthalpy by substituent (calculated, gas phase, 298.15 K, ±2 kJ/mol)

{"substituent": "methyl", "molecule": "CCNc1cccc(-c2ccccc2)c1", "product": "CC[NH] + [c]1cccc(-c2ccccc2)c1", "bond_dissociation_enthalpy_kj_per_mol": 421}
{"substituent": "acetamido", "molecule": "CC(=O)NCNc1cccc(-c2ccccc2)c1", "product": "CC(=O)NC[NH] + [c]1cccc(-c2ccccc2)c1", "bond_dissociation_enthalpy_kj_per_mol": 424}
{"substituent": "methoxycarbonyl", "molecule": "COC(=O)CNc1cccc(-c2ccccc2)c1", "product": "COC(=O)C[NH] + [c]1cccc(-c2ccccc2)c1", "bond_dissociation_enthalpy_kj_per_mol": 423}
{"substituent": "aminomethyl", "molecule": "NCCNc1cccc(-c2ccccc2)c1", "product": "[NH]CCN + [c]1cccc(-c2ccccc2)c1", "bond_dissociation_enthalpy_kj_per_mol": 424}
{"substituent": "tert-butyl", "molecule": "CC(C)(C)CNc1cccc(-c2ccccc2)c1", "product": "CC(C)(C)C[NH] + [c]1cccc(-c2ccccc2)c1", "bond_dissociation_enthalpy_kj_per_mol": 416}
{"substituent": "nitro", "molecule": "O=[N+]([O-])CNc1cccc(-c2ccccc2)c1", "product": "[NH]C[N+](=O)[O-] + [c]1cccc(-c2ccccc2)c1", "bond_dissociation_enthalpy_kj_per_mol": 427}
{"substituent": "ethyl", "molecule": "CCCNc1cccc(-c2ccccc2)c1", "product": "CCC[NH] + [c]1cccc(-c2ccccc2)c1", "bond_dissociation_enthalpy_kj_per_mol": 420}
{"substituent": "methoxy", "molecule": "COCNc1cccc(-c2ccccc2)c1", "product": "COC[NH] + [c]1cccc(-c2ccccc2)c1", "bond_dissociation_enthalpy_kj_per_mol": 426}
{"substituent": "acetoxy", "molecule": "CC(=O)OCNc1cccc(-c2ccccc2)c1", "product": "CC(=O)OC[NH] + [c]1cccc(-c2ccccc2)c1", "bond_dissociation_enthalpy_kj_per_mol": 437}
{"substituent": "isopropyl", "molecule": "CC(C)CNc1cccc(-c2ccccc2)c1", "product": "CC(C)C[NH] + [c]1cccc(-c2ccccc2)c1", "bond_dissociation_enthalpy_kj_per_mol": 420}
{"substituent": "acetyl", "molecule": "CC(=O)CNc1cccc(-c2ccccc2)c1", "product": "CC(=O)C[NH] + [c]1cccc(-c2ccccc2)c1", "bond_dissociation_enthalpy_kj_per_mol": 425}
{"substituent": "methylsulfonyl", "molecule": "CS(=O)(=O)CNc1cccc(-c2ccccc2)c1", "product": "CS(=O)(=O)C[NH] + [c]1cccc(-c2ccccc2)c1", "bond_dissociation_enthalpy_kj_per_mol": 427}
{"substituent": "cyclopropyl", "molecule": "c1ccc(-c2cccc(NCC3CC3)c2)cc1", "product": "[c]1cccc(-c2ccccc2)c1 + [NH]CC1CC1", "bond_dissociation_enthalpy_kj_per_mol": 423}
{"substituent": "H", "molecule": "CNc1cccc(-c2ccccc2)c1", "product": "C[NH] + [c]1cccc(-c2ccccc2)c1", "bond_dissociation_enthalpy_kj_per_mol": 421}
{"substituent": "trifluoromethyl", "molecule": "FC(F)(F)CNc1cccc(-c2ccccc2)c1", "product": "[NH]CC(F)(F)F + [c]1cccc(-c2ccccc2)c1", "bond_dissociation_enthalpy_kj_per_mol": 422}
{"substituent": "hydroxymethyl", "molecule": "OCCNc1cccc(-c2ccccc2)c1", "product": "[NH]CCO + [c]1cccc(-c2ccccc2)c1", "bond_dissociation_enthalpy_kj_per_mol": 418}
{"substituent": "mercapto", "molecule": "SCNc1cccc(-c2ccccc2)c1", "product": "[NH]CS + [c]1cccc(-c2ccccc2)c1", "bond_dissociation_enthalpy_kj_per_mol": 423}
{"substituent": "fluoro", "molecule": "FCNc1cccc(-c2ccccc2)c1", "product": "[NH]CF + [c]1cccc(-c2ccccc2)c1", "bond_dissociation_enthalpy_kj_per_mol": 427}
{"substituent": "cyano", "molecule": "N#CCNc1cccc(-c2ccccc2)c1", "product": "N#CC[NH] + [c]1cccc(-c2ccccc2)c1", "bond_dissociation_enthalpy_kj_per_mol": 426}
{"substituent": "bromo", "molecule": "BrCNc1cccc(-c2ccccc2)c1", "product": "[NH]CBr + [c]1cccc(-c2ccccc2)c1", "bond_dissociation_enthalpy_kj_per_mol": 436}

{"substituent": "cyano", "molecule": "CC(=O)NCC(O)(O)C#N", "product": "CC(=O)NCC([O])(O)C#N + [H]", "bond_dissociation_enthalpy_kj_per_mol": 466}
{"substituent": "2-oxopropyl", "molecule": "CC(=O)CC(O)(O)CNC(C)=O", "product": "CC(=O)CC([O])(O)CNC(C)=O + [H]", "bond_dissociation_enthalpy_kj_per_mol": 447}
{"substituent": "4-chlorophenyl", "molecule": "CC(=O)NCC(O)(O)c1ccc(Cl)cc1", "product": "CC(=O)NCC([O])(O)c1ccc(Cl)cc1 + [H]", "bond_dissociation_enthalpy_kj_per_mol": 454}
{"substituent": "H", "molecule": "CC(=O)NCC(O)O", "product": "CC(=O)NCC([O])O + [H]", "bond_dissociation_enthalpy_kj_per_mol": 448}
{"substituent": "hydroxymethyl", "molecule": "CC(=O)NCC(O)(O)CO", "product": "CC(=O)NCC([O])(O)CO + [H]", "bond_dissociation_enthalpy_kj_per_mol": 455}
{"substituent": "2-furyl", "molecule": "CC(=O)NCC(O)(O)c1ccco1", "product": "CC(=O)NCC([O])(O)c1ccco1 + [H]", "bond_dissociation_enthalpy_kj_per_mol": 456}
{"substituent": "methoxy", "molecule": "COC(O)(O)CNC(C)=O", "product": "COC([O])(O)CNC(C)=O + [H]", "bond_dissociation_enthalpy_kj_per_mol": 467}

{"substituent": "phenyl", "molecule": "N#CCC(O)Cc1ccccc1", "product": "N#CC[CH]O + [CH2]c1ccccc1", "bond_dissociation_enthalpy_kj_per_mol": 324}
{"substituent": "acetyl", "molecule": "CC(=O)CC(O)CC#N", "product": "[CH2]C(C)=O + N#CC[CH]O", "bond_dissociation_enthalpy_kj_per_mol": 357}
{"substituent": "acetamido", "molecule": "CC(=O)NCC(O)CC#N", "product": "[CH2]NC(C)=O + N#CC[CH]O", "bond_dissociation_enthalpy_kj_per_mol": 360}
{"substituent": "methylsulfonyl", "molecule": "CS(=O)(=O)CC(O)CC#N", "product": "[CH2]S(C)(=O)=O + N#CC[CH]O", "bond_dissociation_enthalpy_kj_per_mol": 387}
{"substituent": "cyano", "molecule": "N#CCC(O)CC#N", "product": "[CH2]C#N + N#CC[CH]O", "bond_dissociation_enthalpy_kj_per_mol": 337}
{"substituent": "benzyl", "molecule": "N#CCC(O)CCc1ccccc1", "product": "N#CC[CH]O + [CH2]Cc1ccccc1", "bond_dissociation_enthalpy_kj_per_mol": 373}
{"substituent": "H", "molecule": "CC(O)CC#N", "product": "[CH3] + N#CC[CH]O", "bond_dissociation_enthalpy_kj_per_mol": 373}
{"substituent": "fluoromethyl", "molecule": "N#CCC(O)CCF", "product": "N#CC[CH]O + [CH2]CF", "bond_dissociation_enthalpy_kj_per_mol": 376}
{"substituent": "methyl", "molecule": "CCC(O)CC#N", "product": "[CH2]C + N#CC[CH]O", "bond_dissociation_enthalpy_kj_per_mol": 369}
{"substituent": "methoxy", "molecule": "COCC(O)CC#N", "product": "[CH2]OC + N#CC[CH]O", "bond_dissociation_enthalpy_kj_per_mol": 362}